**Calculated conformers (isolated molecules, atoms numbered as in the SMILES, hydrogens last, ±0.1 kcal/mol)**

O=C(O[C@@H]1C[C@H]2[C@@H]3CCC[C@@H]3CC[C@H]2N1)N1C[C@H]2COCN[C@@H]2O1

{"conformer": "1", "shape": "O1-C2-O3-C4 -5°; C2-O3-C4-C5 -80°; O1-C2-N16-C17 -143°", "energy_above_the_lowest_kcal_per_mol": 0.00}
{"conformer": "2", "shape": "O1-C2-O3-C4 4°; C2-O3-C4-C5 -77°; O1-C2-N16-C17 34°", "energy_above_the_lowest_kcal_per_mol": 1.32}
{"conformer": "3", "shape": "O1-C2-O3-C4 -5°; C2-O3-C4-C5 -76°; O1-C2-N16-C17 -143°", "energy_above_the_lowest_kcal_per_mol": 2.49}
{"conformer": "4", "shape": "O1-C2-O3-C4 0°; C2-O3-C4-C5 -178°; O1-C2-N16-C17 -142°", "energy_above_the_lowest_kcal_per_mol": 4.16}
{"conformer": "5", "shape": "O1-C2-O3-C4 -2°; C2-O3-C4-C5 -82°; O1-C2-N16-C17 33°", "energy_above_the_lowest_kcal_per_mol": 4.48}

N#Cc1ccc([C@@H](Br)CC[N+](=O)[O-])cc1

{"conformer": "1", "shape": "C5-C6-C7-Br8 123°; C6-C7-C9-C10 61°; C7-C9-C10-N11 66°; C9-C10-N11-O12 78°", "energy_above_the_lowest_kcal_per_mol": 0.00}
{"conformer": "2", "shape": "C5-C6-C7-Br8 -61°; C6-C7-C9-C10 172°; C7-C9-C10-N11 -64°; C9-C10-N11-O12 103°", "energy_above_the_lowest_kcal_per_mol": 0.45}
{"conformer": "3", "shape": "C5-C6-C7-Br8 115°; C6-C7-C9-C10 62°; C7-C9-C10-N11 -79°; C9-C10-N11-O12 128°", "energy_above_the_lowest_kcal_per_mol": 1.11}
{"conformer": "4", "shape": "C5-C6-C7-Br8 118°; C6-C7-C9-C10 176°; C7-C9-C10-N11 -174°; C9-C10-N11-O12 -83°", "energy_above_the_lowest_kcal_per_mol": 1.37}
{"conformer": "5", "shape": "C5-C6-C7-Br8 114°; C6-C7-C9-C10 61°; C7-C9-C10-N11 -179°; C9-C10-N11-O12 -101°", "energy_above_the_lowest_kcal_per_mol": 1.61}

C#C[C@@H]1CN(NC(C)=O)CCO1

{"conformer": "1", "shape": "C4-N5-N6-C7 -116°; N5-N6-C7-C8 -1°; C2 on C3 axial; N6 on N5 equatorial", "energy_above_the_lowest_kcal_per_mol": 0.00}
{"conformer": "2", "shape": "C4-N5-N6-C7 129°; N5-N6-C7-C8 -11°; C2 on C3 equatorial; N6 on N5 equatorial", "energy_above_the_lowest_kcal_per_mol": 0.07}
{"conformer": "3", "shape": "C4-N5-N6-C7 119°; N5-N6-C7-C8 0°; C2 on C3 equatorial; N6 on N5 equatorial", "energy_above_the_lowest_kcal_per_mol": 0.09}
{"conformer": "4", "shape": "C4-N5-N6-C7 -63°; N5-N6-C7-C8 -179°; C2 on C3 equatorial; N6 on N5 equatorial", "energy_above_the_lowest_kcal_per_mol": 0.39}
{"conformer": "5", "shape": "C4-N5-N6-C7 60°; N5-N6-C7-C8 -177°; C2 on C3 axial; N6 on N5 equatorial", "energy_above_the_lowest_kcal_per_mol": 0.49}

CC(=O)N[C@@H](CO)C(=O)NCc1ccccc1

{"conformer": "1", "shape": "C1-C2-N4-C5 172°; C2-N4-C5-C6 78°; N4-C5-C6-O7 -166°; C5-C6-O7-H25 81°; N4-C5-C8-O9 10°; hydrogen bond N10-H···O7 2.04 Å", "energy_above_the_lowest_kcal_per_mol": 0.00}
{"conformer": "2", "shape": "C1-C2-N4-C5 178°; C2-N4-C5-C6 63°; N4-C5-C6-O7 -91°; C5-C6-O7-H25 51°; N4-C5-C8-O9 -15°; hydrogen bond O7-H···O3 1.86 Å", "energy_above_the_lowest_kcal_per_mol": 0.26}
{"conformer": "3", "shape": "C1-C2-N4-C5 -165°; C2-N4-C5-C6 -48°; N4-C5-C6-O7 82°; C5-C6-O7-H25 -61°; N4-C5-C8-O9 55°; hydrogen bond O7-H···O3 1.74 Å; hydrogen bond N10-H···O7 1.90 Å", "energy_above_the_lowest_kcal_per_mol": 0.70}
{"conformer": "4", "shape": "C1-C2-N4-C5 176°; C2-N4-C5-C6 63°; N4-C5-C6-O7 -89°; C5-C6-O7-H25 49°; N4-C5-C8-O9 -11°; hydrogen bond N4-H···O9 2.08 Å; hydrogen bond O7-H···O3 1.83 Å", "energy_above_the_lowest_kcal_per_mol": 0.94}
{"conformer": "5", "shape": "C1-C2-N4-C5 170°; C2-N4-C5-C6 79°; N4-C5-C6-O7 -170°; C5-C6-O7-H25 162°; N4-C5-C8-O9 4°; hydrogen bond N10-H···O7 2.02 Å", "energy_above_the_lowest_kcal_per_mol": 1.40}

CC(C)(C)[C@@H](O)/C=C/C(=O)OC(F)(F)F

{"conformer": "1", "shape": "C1-C2-C5-O6 61°; C2-C5-O6-H26 -171°; C2-C5-C7-C8 -110°; C7-C8-C9-O10 2°; C8-C9-O11-C12 180°", "energy_above_the_lowest_kcal_per_mol": 0.00}
{"conformer": "2", "shape": "C1-C2-C5-O6 -60°; C2-C5-O6-H26 -177°; C2-C5-C7-C8 116°; C7-C8-C9-O10 179°; C8-C9-O11-C12 -180°", "energy_above_the_lowest_kcal_per_mol": 0.71}
{"conformer": "3", "shape": "C1-C2-C5-O6 175°; C2-C5-O6-H26 -65°; C2-C5-C7-C8 101°; C7-C8-C9-O10 -179°; C8-C9-O11-C12 -179°", "energy_above_the_lowest_kcal_per_mol": 1.48}
{"conformer": "4", "shape": "C1-C2-C5-O6 -61°; C2-C5-O6-H26 64°; C2-C5-C7-C8 115°; C7-C8-C9-O10 2°; C8-C9-O11-C12 180°", "energy_above_the_lowest_kcal_per_mol": 1.74}
{"conformer": "5", "shape": "C1-C2-C5-O6 174°; C2-C5-O6-H26 75°; C2-C5-C7-C8 -6°; C7-C8-C9-O10 180°; C8-C9-O11-C12 -180°", "energy_above_the_lowest_kcal_per_mol": 5.39}

CC(C)(C)[C@@H](O)/C=C\C(=O)OC(F)(F)F

{"conformer": "1", "shape": "C1-C2-C5-O6 -180°; C2-C5-O6-H26 -162°; C2-C5-C7-C8 164°; C7-C8-C9-O10 16°; C8-C9-O11-C12 -179°; hydrogen bond O6-H···O10 2.07 Å", "energy_above_the_lowest_kcal_per_mol": 0.00}
{"conformer": "2", "shape": "C1-C2-C5-O6 179°; C2-C5-O6-H26 -161°; C2-C5-C7-C8 167°; C7-C8-C9-O10 13°; C8-C9-O11-C12 -179°; hydrogen bond O6-H···O10 2.05 Å", "energy_above_the_lowest_kcal_per_mol": 0.02}
{"conformer": "3", "shape": "C1-C2-C5-O6 -180°; C2-C5-O6-H26 -164°; C2-C5-C7-C8 107°; C7-C8-C9-O10 -5°; C8-C9-O11-C12 -179°", "energy_above_the_lowest_kcal_per_mol": 0.49}
{"conformer": "4", "shape": "C1-C2-C5-O6 59°; C2-C5-O6-H26 -72°; C2-C5-C7-C8 101°; C7-C8-C9-O10 -4°; C8-C9-O11-C12 -179°", "energy_above_the_lowest_kcal_per_mol": 0.81}
{"conformer": "5", "shape": "C1-C2-C5-O6 177°; C2-C5-O6-H26 57°; C2-C5-C7-C8 106°; C7-C8-C9-O10 -8°; C8-C9-O11-C12 -179°", "energy_above_the_lowest_kcal_per_mol": 1.84}